Computed bonds broken and formed (gas phase, 298.15 K, bond dissociation enthalpies in kJ/mol, ±2 kJ/mol)

FC(F)(F)c1ccc(C[SiH3])cc1 + bromine, BrBr → [SiH3]CBr + FC(F)(F)c1ccc(Br)cc1
Broken: C-C in FC(F)(F)c1ccc(C[SiH3])cc1 427, Br-Br in bromine, BrBr 192
Formed: C-Br in [SiH3]CBr 282, C-Br in FC(F)(F)c1ccc(Br)cc1 342
ΔH = 619 - 624 = -5 kJ/mol

FC(F)(F)c1ccc([SiH2]CCCl)cc1 + water, O → OCCCl + FC(F)(F)c1ccc([SiH3])cc1
Broken: C-Si in FC(F)(F)c1ccc([SiH2]CCCl)cc1 360, O-H in water, O 496
Formed: C-O in OCCCl 397, Si-H in FC(F)(F)c1ccc([SiH3])cc1 377
ΔH = 856 - 774 = 82 kJ/mol

FC(F)C[SiH3] + hydrogen fluoride, F → FC[SiH3] + FCF
Broken: C-C in FC(F)C[SiH3] 390, F-H in hydrogen fluoride, F 570
Formed: C-F in FC[SiH3] 434, C-H in FCF 425
ΔH = 960 - 859 = 101 kJ/mol

FC[SiH2]CCc1ccccc1 + hydrogen, [H][H] → toluene, Cc1ccccc1 + C[SiH2]CF
Broken: C-C in FC[SiH2]CCc1ccccc1 316, H-H in hydrogen, [H][H] 435
Formed: C-H in toluene, Cc1ccccc1 375, C-H in C[SiH2]CF 425
ΔH = 751 - 800 = -49 kJ/mol